Computed forces (eV/Å, ±0.009) and positions (Å), distorted molecules. Atoms in the order of the SMILES, hydrogens last

**CP(C)C(=N)CCl**

Energy above the relaxed shape: 0.156 eV

C1: force (-1.204, -0.351, 1.255); at (-0.101, -0.168, -2.063)
P2: force (0.334, 0.951, -0.430); at (0.368, -0.960, -0.438)
C3: force (0.959, -0.926, 0.194); at (2.019, -0.144, -0.257)
C4: force (-0.211, 1.592, 0.283); at (-0.581, 0.196, 0.683)
N5: force (0.763, -1.919, -0.691); at (-0.519, 1.482, 0.555)
C6: force (-0.178, 0.193, -0.120); at (-1.405, -0.529, 1.730)
Cl7: force (0.131, -0.099, -0.112); at (-2.318, 0.570, 2.811)
H8: force (0.287, 0.021, -0.222); at (-1.165, -0.409, -2.199)
H9: force (0.327, 0.036, -0.049); at (-0.022, 0.913, -2.021)
H10: force (0.419, -0.101, -0.624); at (0.468, -0.638, -2.834)
H11: force (-0.365, 0.100, -0.369); at (2.467, -0.371, 0.730)
H12: force (-0.192, -0.062, -0.149); at (2.001, 0.937, -0.380)
H13: force (-0.591, 0.504, 0.399); at (2.713, -0.623, -0.992)
H14: force (-0.589, 0.231, 0.551); at (-1.038, 1.951, 1.273)
H15: force (-0.280, -0.086, -0.304); at (-0.759, -1.131, 2.377)
H16: force (0.388, -0.083, 0.390); at (-2.158, -1.129, 1.198)

Bond to hydrogen, length, relaxed length, force on H away from its neighbour:
C1–H8 1.099 1.089 -0.255
C1–H9 1.085 1.089 0.058
C1–H10 1.067 1.090 0.719
C3–H11 1.107 1.088 -0.497
C3–H12 1.088 1.090 -0.042
C3–H13 1.119 1.090 -0.845
N5–H14 1.002 1.023 0.808
C6–H15 1.095 1.088 -0.298
C6–H16 1.100 1.088 -0.409

**F/C=C/C=C/c1ccc(C(F)(F)F)cc1**

Energy above the relaxed shape: 0.378 eV

F1: force (0.011, 0.015, -0.015); at (-3.487, -4.081, 3.000)
C2: force (-0.050, -0.009, -0.024); at (-3.089, -3.183, 2.091)
C3: force (0.031, -0.007, 0.018); at (-1.877, -2.633, 2.144)
C4: force (0.009, 0.035, -0.044); at (-1.435, -1.660, 1.170)
C5: force (0.175, 0.073, 0.079); at (-0.219, -1.088, 1.210)
C6: force (-1.873, -0.506, -1.229); at (0.300, -0.093, 0.271)
C7: force (3.051, -1.679, 5.723); at (1.446, 0.586, 0.490)
C8: force (0.219, 1.468, -1.910); at (2.026, 1.529, -0.260)
C9: force (0.077, 0.313, -0.369); at (1.363, 1.852, -1.437)
C10: force (-0.028, 0.002, -0.045); at (1.962, 2.865, -2.363)
F11: force (-0.018, 0.029, -0.024); at (1.059, 3.378, -3.204)
F12: force (0.007, -0.003, 0.010); at (2.937, 2.334, -3.116)
F13: force (-0.007, -0.025, 0.001); at (2.510, 3.887, -1.693)
C14: force (0.022, 0.042, -0.041); at (0.178, 1.203, -1.772)
C15: force (-0.425, -0.201, -0.152); at (-0.346, 0.241, -0.924)
H16: force (0.026, -0.002, 0.025); at (-3.845, -2.976, 1.347)
H17: force (-0.005, 0.004, -0.005); at (-1.205, -2.924, 2.941)
H18: force (0.004, 0.000, 0.002); at (-2.139, -1.392, 0.390)
H19: force (0.022, 0.015, 0.005); at (0.451, -1.364, 2.017)
H20: force (-1.185, 0.564, -2.107); at (2.012, 0.313, 1.500)
H21: force (-0.059, -0.149, 0.143); at (2.944, 2.035, 0.000)
H22: force (0.006, -0.003, 0.016); at (-0.332, 1.453, -2.691)
H23: force (-0.011, 0.025, -0.057); at (-1.264, -0.259, -1.202)

Bond to hydrogen, length, relaxed length, force on H away from its neighbour:
C2–H16 1.081 1.081 -0.036
C3–H17 1.082 1.082 -0.008
C4–H18 1.084 1.084 -0.004
C5–H19 1.085 1.085 0.013
C7–H20 1.190 1.081 -2.482
C8–H21 1.080 1.080 -0.086
C14–H22 1.080 1.080 -0.017
C15–H23 1.082 1.082 0.012